# Bond dissociation enthalpy by substituent, computed (gas phase, 298.15 K, from a machine-learned potential, ±2 kJ/mol)

substituent: molecule | product | bond dissociation enthalpy (kJ/mol)
hydroxy: Cc1ccc2ccc(O)nc2c1 | Cc1[c]c2nc(O)ccc2cc1 + [H] | 480.3
phenyl: Cc1ccc2ccc(-c3ccccc3)nc2c1 | Cc1[c]c2nc(-c3ccccc3)ccc2cc1 + [H] | 480.4
acetoxy: CC(=O)Oc1ccc2ccc(C)cc2n1 | CC(=O)Oc1ccc2ccc(C)[c]c2n1 + [H] | 481.2
chloro: Cc1ccc2ccc(Cl)nc2c1 | Cc1[c]c2nc(Cl)ccc2cc1 + [H] | 481.9
nitro: Cc1ccc2ccc([N+](=O)[O-])nc2c1 | Cc1[c]c2nc([N+](=O)[O-])ccc2cc1 + [H] | 483.3